**Computed bond dissociation enthalpies (gas phase, 298.15 K, from a machine-learned potential, ±0.5 kcal/mol)**

CCc1cscc1C

bond: radicals formed; bond dissociation enthalpy (kcal/mol)
- C-C: [CH3] + [CH2]c1cscc1C; 77.1
- C-C: [CH2]C + Cc1[c]csc1; 104.6
- C-C: CCc1[c]csc1 + [CH3]; 105.7
- C-H: [CH2]Cc1cscc1C + [H]; 101.2
- C-H: C[CH]c1cscc1C + [H]; 87.0
- C-H: CCc1[c]scc1C + [H]; 117.4
- C-H: CCc1cs[c]c1C + [H]; 117.5
- C-H: [CH2]c1cscc1CC + [H]; 89.4

CCc1cscc1C#N

- C-C: [CH3] + [CH2]c1cscc1C#N; 78.7
- C-C: [CH2]C + N#Cc1[c]csc1; 108.1
- C-C: CCc1[c]csc1 + [C]#N; 137.2
- C-H: [CH2]Cc1cscc1C#N + [H]; 102.3
- C-H: C[CH]c1cscc1C#N + [H]; 88.0
- C-H: CCc1[c]scc1C#N + [H]; 118.4
- C-H: CCc1cs[c]c1C#N + [H]; 119.1

CCc1cscc1CN

- C-C: [CH3] + [CH2]c1cscc1CN; 77.4
- C-C: [CH2]C + NCc1[c]csc1; 104.6
- C-C: CCc1[c]csc1 + [CH2]N; 97.7
- C-N: [CH2]c1cscc1CC + [NH2]; 72.9
- C-H: [CH2]Cc1cscc1CN + [H]; 101.0
- C-H: C[CH]c1cscc1CN + [H]; 87.1
- C-H: CCc1[c]scc1CN + [H]; 117.3
- C-H: CCc1cs[c]c1CN + [H]; 117.4
- C-H: CCc1cscc1[CH]N + [H]; 80.9
- N-H: CCc1cscc1C[NH] + [H]; 100.4

CCc1cscc1CO

- C-C: [CH3] + [CH2]c1cscc1CO; 77.6
- C-C: [CH2]C + OCc1[c]csc1; 105.6
- C-C: CCc1[c]csc1 + [CH2]O; 101.9
- C-O: [CH2]c1cscc1CC + [OH]; 81.4
- C-H: [CH2]Cc1cscc1CO + [H]; 101.1
- C-H: C[CH]c1cscc1CO + [H]; 87.7
- C-H: CCc1[c]scc1CO + [H]; 117.4
- C-H: CCc1cs[c]c1CO + [H]; 117.5
- C-H: CCc1cscc1[CH]O + [H]; 84.4
- O-H: CCc1cscc1C[O] + [H]; 106.0